Vibrations (computed, isolated molecules, harmonic)

CS/N=C/C=C\CCO, C6H11NOS:

Vibrational wavenumbers, cm⁻¹: 40, 70, 92, 135, 148, 169, 193, 237, 304, 341, 380, 447, 546, 571, 654, 731, 746, 850, 862, 924, 956, 980, 988, 998, 1008, 1051, 1115, 1121, 1214, 1278, 1279, 1355, 1358, 1381, 1387, 1445, 1466, 1476, 1488, 1495, 1533, 1615, 1683, 3006, 3041, 3053, 3054, 3060, 3097, 3150, 3150, 3156, 3174, 3635
Zero-point energy: 434.8 kJ/mol
Entropy at 298.15 K (vibrations below 60 cm^-1 counted as 60): 430.6 J/(mol K)
Rotational constants (GHz): 2.008, 0.882, 0.667

CS/N=C\C=C/CCO, C6H11NOS:

Vibrational wavenumbers, cm⁻¹: 21, 35, 68, 91, 147, 151, 191, 224, 263, 272, 357, 454, 505, 567, 671, 680, 753, 774, 848, 901, 907, 981, 994, 1008, 1032, 1076, 1102, 1137, 1214, 1255, 1280, 1313, 1350, 1354, 1378, 1444, 1453, 1466, 1481, 1489, 1530, 1601, 1678, 3012, 3041, 3053, 3060, 3113, 3147, 3149, 3157, 3163, 3183, 3863
Zero-point energy: 433.3 kJ/mol
Entropy at 298.15 K (vibrations below 60 cm^-1 counted as 60): 443.8 J/(mol K)
Rotational constants (GHz): 5.767, 0.411, 0.398

CS/N=C/C=C\CN, C5H10N2S:

Vibrational wavenumbers, cm⁻¹: 38, 52, 106, 132, 162, 182, 209, 271, 324, 368, 406, 508, 603, 743, 771, 807, 848, 914, 954, 981, 990, 1013, 1026, 1087, 1163, 1188, 1256, 1315, 1353, 1359, 1406, 1448, 1466, 1490, 1516, 1602, 1658, 1687, 3020, 3053, 3061, 3080, 3149, 3156, 3165, 3186, 3505, 3594
Zero-point energy: 391.0 kJ/mol
Entropy at 298.15 K (vibrations below 60 cm^-1 counted as 60): 418.6 J/(mol K)
Rotational constants (GHz): 5.962, 0.545, 0.515